Calculated electron affinities of radicals (gas phase, 298.15 K, ±0.4 kcal/mol):

{"radical": "OC1CC[N]CC1", "anion": "OC1CC[N-]CC1", "electron_affinity_kcal_per_mol": 24.8}
{"radical": "[O]C1CCNCC1", "anion": "[O-]C1CCNCC1", "electron_affinity_kcal_per_mol": 46.3}
{"radical": "[O]C1CCN(F)CC1", "anion": "[O-]C1CCN(F)CC1", "electron_affinity_kcal_per_mol": 54.2}